Calculated positions (Å) and forces (meV/Å, ±9), one bond to hydrogen stretched or pressed. Atoms in the order of the SMILES, hydrogens last

molecule                 bond     relaxed length (Å)  length (Å)  force on H, away from its neighbour (meV/Å)  energy above the relaxed shape (meV)
Cc1ccc(C(=O)CC(=O)O)cc1  O11–H21  0.980               1.274       -3563                                        834

Cc1ccc(C(=O)CC(=O)O)cc1

atom x y z Fx Fy Fz
C1 1.924 -0.263 3.537 2 -16 3
C2 1.219 -0.064 2.228 -1 5 -2
C3 1.229 1.186 1.600 20 23 21
C4 0.601 1.376 0.384 17 27 13
C5 -0.060 0.314 -0.242 -53 235 -194
C6 -0.725 0.568 -1.543 -117 -960 247
O7 -0.702 1.687 -2.037 -140 781 -635
C8 -1.428 -0.584 -2.225 3 29 -41
C9 -2.061 -0.368 -3.599 111 1248 -354
O10 -2.576 -1.292 -4.167 -94 -459 23
O11 -2.023 0.856 -4.117 1829 1940 2587
C12 -0.078 -0.934 0.378 -41 -132 -17
C13 0.557 -1.117 1.600 -24 3 -29
H14 3.000 -0.347 3.382 -7 3 -4
H15 1.586 -1.171 4.034 1 14 -12
H16 1.753 0.580 4.204 -1 3 -1
H17 1.734 2.015 2.079 -6 -5 -11
H18 0.606 2.341 -0.102 14 20 19
H19 -2.223 -0.943 -1.570 17 14 53
H20 -0.736 -1.420 -2.329 40 16 51
H21 -1.406 1.612 -3.298 -1589 -2846 -1718
H22 -0.586 -1.772 -0.081 23 44 17
H23 0.534 -2.089 2.074 -5 15 -15